Bond strengths, computed (gas phase, 298.15 K, from a machine-learned potential, ±0.6 kcal/mol)

**O=C(OCCc1ccccc1)C(O)C(F)(F)F**

bond,radicals formed,bond dissociation enthalpy (kcal/mol)
C-F,O=C(OCCc1ccccc1)C(O)[C](F)F + fluorine atom ([F]),126.3
O-H,[O]C(C(=O)OCCc1ccccc1)C(F)(F)F + hydrogen atom ([H]),113.0
C-H,O=C(OCCc1cc[c]cc1)C(O)C(F)(F)F + hydrogen atom ([H]),113.0
C-H,O=C(OCCc1c[c]ccc1)C(O)C(F)(F)F + hydrogen atom ([H]),112.7
C-H,O=C(OCCc1[c]cccc1)C(O)C(F)(F)F + hydrogen atom ([H]),112.5
C-C,[CH2]COC(=O)C(O)C(F)(F)F + phenyl radical ([c]1ccccc1),104.1
C-O,O=[C]C(O)C(F)(F)F + [O]CCc1ccccc1,103.1
C-H,O=C(O[CH]Cc1ccccc1)C(O)C(F)(F)F + hydrogen atom ([H]),99.1
C-O,[O]C(=O)C(O)C(F)(F)F + [CH2]Cc1ccccc1,95.2
C-O,O=C([CH]C(F)(F)F)OCCc1ccccc1 + hydroxyl radical ([OH]),93.7
C-H,O=C(OC[CH]c1ccccc1)C(O)C(F)(F)F + hydrogen atom ([H]),89.5
C-H,O=C(OCCc1ccccc1)[C](O)C(F)(F)F + hydrogen atom ([H]),88.2
C-C,O=[C]OCCc1ccccc1 + O[CH]C(F)(F)F,87.6
C-C,O=C([CH]O)OCCc1ccccc1 + F[C](F)F,80.8
C-C,[CH2]OC(=O)C(O)C(F)(F)F + benzyl radical ([CH2]c1ccccc1),79.4

**O=C(OCCc1ccccc1)C(O)CO**

bond,radicals formed,bond dissociation enthalpy (kcal/mol)
C-H,O=C(OCCc1cc[c]cc1)C(O)CO + hydrogen atom ([H]),113.2
C-H,O=C(OCCc1[c]cccc1)C(O)CO + hydrogen atom ([H]),112.9
C-H,O=C(OCCc1c[c]ccc1)C(O)CO + hydrogen atom ([H]),112.4
O-H,[O]C(CO)C(=O)OCCc1ccccc1 + hydrogen atom ([H]),111.2
O-H,[O]CC(O)C(=O)OCCc1ccccc1 + hydrogen atom ([H]),108.1
C-C,[CH2]COC(=O)C(O)CO + phenyl radical ([c]1ccccc1),103.9
C-O,O=[C]C(O)CO + [O]CCc1ccccc1,102.8
C-H,O=C(O[CH]Cc1ccccc1)C(O)CO + hydrogen atom ([H]),99.1
C-O,[CH2]C(O)C(=O)OCCc1ccccc1 + hydroxyl radical ([OH]),97.0
C-H,O=C(OCCc1ccccc1)C(O)[CH]O + hydrogen atom ([H]),95.7
C-O,[O]C(=O)C(O)CO + [CH2]Cc1ccccc1,94.0
C-O,O=C([CH]CO)OCCc1ccccc1 + hydroxyl radical ([OH]),91.9
C-H,O=C(OC[CH]c1ccccc1)C(O)CO + hydrogen atom ([H]),91.2
C-C,O=[C]OCCc1ccccc1 + O[CH]CO,90.3
C-H,O=C(OCCc1ccccc1)[C](O)CO + hydrogen atom ([H]),86.1
C-C,[CH2]OC(=O)C(O)CO + benzyl radical ([CH2]c1ccccc1),78.8
C-C,O=C([CH]O)OCCc1ccccc1 + [CH2]O,74.7